**Calculated enthalpies of homolysis (isolated molecules, 298.15 K, ±0.5 kcal/mol)**

**CC(=O)C(=O)CCF**

bond,radicals formed,enthalpy of homolysis (kcal/mol)
C-C,methyl radical ([CH3]) + O=[C]C(=O)CCF,85.3
C-C,acetyl radical (C[C]=O) + O=[C]CCF,73.9
C-C,CC(=O)[C]=O + [CH2]CF,83.9
C-C,[CH2]C(=O)C(C)=O + [CH2]F,84.0
C-F,[CH2]CC(=O)C(C)=O + fluorine atom ([F]),111.7
C-H,[CH2]C(=O)C(=O)CCF + hydrogen atom ([H]),95.1
C-H,CC(=O)C(=O)[CH]CF + hydrogen atom ([H]),91.9
C-H,CC(=O)C(=O)C[CH]F + hydrogen atom ([H]),99.5

**CC(=O)C(=O)CCO**

bond,radicals formed,enthalpy of homolysis (kcal/mol)
C-C,methyl radical ([CH3]) + O=[C]C(=O)CCO,84.9
C-C,acetyl radical (C[C]=O) + O=[C]CCO,74.0
C-C,CC(=O)[C]=O + [CH2]CO,85.9
C-C,[CH2]C(=O)C(C)=O + [CH2]O,81.2
C-O,[CH2]CC(=O)C(C)=O + hydroxyl radical ([OH]),95.4
C-H,[CH2]C(=O)C(=O)CCO + hydrogen atom ([H]),95.1
C-H,CC(=O)C(=O)[CH]CO + hydrogen atom ([H]),91.9
C-H,CC(=O)C(=O)C[CH]O + hydrogen atom ([H]),93.3
O-H,CC(=O)C(=O)CC[O] + hydrogen atom ([H]),107.3

**CC(=O)C(=O)Cc1ccc(Cl)cc1**

bond,radicals formed,enthalpy of homolysis (kcal/mol)
C-C,methyl radical ([CH3]) + O=[C]C(=O)Cc1ccc(Cl)cc1,84.9
C-C,acetyl radical (C[C]=O) + O=[C]Cc1ccc(Cl)cc1,74.4
C-C,CC(=O)[C]=O + [CH2]c1ccc(Cl)cc1,71.5
C-C,[CH2]C(=O)C(C)=O + Clc1cc[c]cc1,96.3
C-Cl,CC(=O)C(=O)Cc1cc[c]cc1 + chlorine atom ([Cl]),97.0
C-H,[CH2]C(=O)C(=O)Cc1ccc(Cl)cc1 + hydrogen atom ([H]),95.2
C-H,CC(=O)C(=O)[CH]c1ccc(Cl)cc1 + hydrogen atom ([H]),81.9
C-H,CC(=O)C(=O)Cc1[c]cc(Cl)cc1 + hydrogen atom ([H]),113.3
C-H,CC(=O)C(=O)Cc1c[c]c(Cl)cc1 + hydrogen atom ([H]),114.5

**CC(=O)C(=O)Cc1ccc([N+](=O)[O-])cc1**

bond,radicals formed,enthalpy of homolysis (kcal/mol)
C-C,methyl radical ([CH3]) + O=[C]C(=O)Cc1ccc([N+](=O)[O-])cc1,85.6
C-C,acetyl radical (C[C]=O) + O=[C]Cc1ccc([N+](=O)[O-])cc1,74.4
C-C,CC(=O)[C]=O + [CH2]c1ccc([N+](=O)[O-])cc1,70.8
C-C,[CH2]C(=O)C(C)=O + O=[N+]([O-])c1cc[c]cc1,96.1
C-H,[CH2]C(=O)C(=O)Cc1ccc([N+](=O)[O-])cc1 + hydrogen atom ([H]),95.1
C-H,CC(=O)C(=O)[CH]c1ccc([N+](=O)[O-])cc1 + hydrogen atom ([H]),83.1
C-H,CC(=O)C(=O)Cc1[c]cc([N+](=O)[O-])cc1 + hydrogen atom ([H]),113.9
C-H,CC(=O)C(=O)Cc1c[c]c([N+](=O)[O-])cc1 + hydrogen atom ([H]),115.6
C-N,CC(=O)C(=O)Cc1cc[c]cc1 + O=[N+][O-],73.6

**CC(=O)CC(=O)C(=O)CCCO**

bond,radicals formed,enthalpy of homolysis (kcal/mol)
C-C,methyl radical ([CH3]) + O=[C]CC(=O)C(=O)CCCO,85.6
C-C,acetyl radical (C[C]=O) + [CH2]C(=O)C(=O)CCCO,77.5
C-C,[CH2]C(C)=O + O=[C]C(=O)CCCO,78.9
C-C,CC(=O)C[C]=O + O=[C]CCCO,76.3
C-C,CC(=O)CC(=O)[C]=O + [CH2]CCO,85.7
C-C,[CH2]C(=O)C(=O)CC(C)=O + [CH2]CO,85.0
C-C,[CH2]CC(=O)C(=O)CC(C)=O + [CH2]O,88.1
C-O,[CH2]CCC(=O)C(=O)CC(C)=O + hydroxyl radical ([OH]),96.2
C-H,[CH2]C(=O)CC(=O)C(=O)CCCO + hydrogen atom ([H]),97.4
C-H,CC(=O)[CH]C(=O)C(=O)CCCO + hydrogen atom ([H]),93.2
C-H,CC(=O)CC(=O)C(=O)[CH]CCO + hydrogen atom ([H]),90.5
C-H,CC(=O)CC(=O)C(=O)C[CH]CO + hydrogen atom ([H]),100.7
C-H,CC(=O)CC(=O)C(=O)CC[CH]O + hydrogen atom ([H]),93.5
O-H,CC(=O)CC(=O)C(=O)CCC[O] + hydrogen atom ([H]),106.1

**CC(=O)CC(=O)C(=O)CS**

bond,radicals formed,enthalpy of homolysis (kcal/mol)
C-C,methyl radical ([CH3]) + O=[C]CC(=O)C(=O)CS,86.0
C-C,acetyl radical (C[C]=O) + [CH2]C(=O)C(=O)CS,75.9
C-C,[CH2]C(C)=O + O=[C]C(=O)CS,79.1
C-C,CC(=O)C[C]=O + O=[C]CS,74.9
C-C,CC(=O)CC(=O)[C]=O + [CH2]S,76.1
C-S,[CH2]C(=O)C(=O)CC(C)=O + sulfanyl radical ([SH]),66.7
C-H,[CH2]C(=O)CC(=O)C(=O)CS + hydrogen atom ([H]),96.7
C-H,CC(=O)[CH]C(=O)C(=O)CS + hydrogen atom ([H]),93.8
C-H,CC(=O)CC(=O)C(=O)[CH]S + hydrogen atom ([H]),79.3
S-H,CC(=O)CC(=O)C(=O)C[S] + hydrogen atom ([H]),87.8